Computed positions (Å) and forces (eV/Å, ±0.009), one bond to hydrogen stretched or pressed. Atoms in the order of the SMILES, hydrogens last

molecule,bond,relaxed length (Å),length (Å),"force on H, away from its neighbour (eV/Å)",energy above the relaxed shape (eV)
Clc1ccc([C@H]2CC[C@H](c3ccco3)C2)cc1,C8–H24,1.089,0.958,6.442,0.371
CC(=O)N[C@H]1CC[C@@H](S(C)(=O)=O)C1=O,C10–H27,1.088,1.305,-4.073,0.542
N#C[C@](N)(Cc1ccc(Cl)cc1)c1ccccc1,C12–H26,1.081,0.952,6.665,0.381
CC(=O)N/C=C/N(C)CC(C)C,C1–H13,1.089,1.002,3.703,0.147
CC[C@H](S)CN,N6–H16,1.012,0.890,7.981,0.425
COc1ccc([C@H](N)COC(C)=O)cc1,C12–H26,1.083,1.300,-4.132,0.545

Clc1ccc([C@H]2CC[C@H](c3ccco3)C2)cc1

32
positions, forces
Cl -5.330 1.442 -3.042 -0.001 0.003 -0.005
C -3.891 1.038 -2.165 0.003 0.028 0.013
C -3.476 -0.287 -2.108 0.018 -0.004 0.014
C -2.326 -0.604 -1.399 0.006 -0.023 -0.006
C -1.579 0.380 -0.746 0.015 -0.019 -0.005
C -0.326 0.031 0.009 0.002 -0.020 0.013
C -0.509 -1.043 1.116 -0.048 -0.006 -0.081
C 0.696 -1.999 0.992 -2.320 1.641 -5.438
C 1.710 -1.259 0.115 -0.041 0.008 -0.084
C 2.524 -0.298 0.912 0.005 0.000 -0.007
C 2.608 0.003 2.234 -0.004 -0.012 -0.004
C 3.584 1.047 2.355 0.001 0.013 0.018
C 4.016 1.300 1.098 0.010 0.008 0.002
O 3.382 0.493 0.203 -0.008 -0.013 0.012
C 0.798 -0.529 -0.877 0.025 0.046 -0.034
C -2.021 1.698 -0.824 -0.016 0.026 0.009
C -3.173 2.037 -1.528 -0.013 -0.007 -0.016
H -4.049 -1.052 -2.610 -0.009 -0.013 -0.009
H -2.008 -1.639 -1.357 -0.005 0.021 0.003
H 0.047 0.943 0.477 0.000 0.011 0.005
H -1.449 -1.579 0.988 0.013 0.021 0.002
H -0.545 -0.568 2.095 0.012 -0.011 0.000
H 0.398 -2.911 0.475 -0.045 0.020 -0.103
H 1.057 -2.259 1.840 2.430 -1.698 5.720
H 2.384 -1.947 -0.400 -0.005 0.012 0.002
H 2.047 -0.458 3.028 0.000 0.000 0.000
H 3.914 1.537 3.254 -0.004 -0.009 -0.021
H 4.735 1.984 0.686 -0.009 -0.008 0.004
H 1.309 0.247 -1.445 -0.008 -0.002 0.004
H 0.390 -1.254 -1.584 -0.007 -0.012 -0.003
H -1.460 2.477 -0.325 0.002 -0.002 -0.003
H -3.510 3.062 -1.581 -0.001 0.000 -0.001

CC(=O)N[C@H]1CC[C@@H](S(C)(=O)=O)C1=O

27
positions, forces
C 4.130 0.139 -1.308 -0.008 -0.024 -0.003
C 2.979 -0.680 -0.784 -0.015 0.007 0.010
O 3.096 -1.850 -0.464 -0.002 0.007 -0.003
N 1.787 -0.029 -0.673 0.016 -0.039 0.009
C 0.608 -0.756 -0.309 0.012 -0.017 -0.015
C 0.370 -1.048 1.171 -0.036 0.038 -0.022
C -1.124 -1.399 1.207 0.017 0.010 0.040
C -1.777 -0.424 0.211 -0.002 0.006 -0.057
S -2.397 1.007 1.104 -0.105 0.212 0.132
C -3.214 1.964 -0.130 -1.037 2.965 1.681
O -1.258 1.739 1.580 0.021 -0.033 -0.001
O -3.380 0.533 2.032 0.027 -0.025 -0.017
C -0.642 -0.010 -0.726 -0.012 -0.035 0.055
O -0.710 0.806 -1.611 -0.010 0.035 -0.036
H 3.863 1.175 -1.498 -0.004 0.015 -0.003
H 4.939 0.101 -0.582 0.008 0.001 0.006
H 4.486 -0.319 -2.228 0.004 0.005 -0.001
H 1.665 0.873 -1.101 -0.005 0.023 -0.011
H 0.596 -1.716 -0.843 0.003 0.007 0.004
H 1.006 -1.852 1.527 0.016 -0.022 0.009
H 0.562 -0.148 1.753 0.003 0.001 0.007
H -1.284 -2.417 0.855 -0.010 -0.005 -0.008
H -1.561 -1.319 2.200 0.007 -0.002 -0.017
H -2.624 -0.834 -0.337 0.001 -0.004 0.003
H -2.510 2.192 -0.925 -0.022 0.157 0.048
H -4.068 1.404 -0.498 -0.102 0.118 0.065
H -3.606 3.048 0.481 1.234 -3.400 -1.874

N#C[C@](N)(Cc1ccc(Cl)cc1)c1ccccc1

31
positions, forces
N -3.127 0.853 1.025 0.008 0.005 0.000
C -1.983 0.834 1.203 0.004 -0.006 -0.011
C -0.525 0.882 1.467 -0.006 0.007 -0.013
N -0.249 1.480 2.769 0.003 -0.007 0.033
C 0.132 1.794 0.398 -0.019 -0.009 -0.027
C -0.029 1.300 -1.012 0.074 -0.091 -0.073
C 0.914 0.437 -1.572 0.035 -0.002 0.040
C 0.759 -0.055 -2.861 -0.028 0.026 0.001
C -0.358 0.321 -3.595 -0.013 -0.009 -0.032
Cl -0.562 -0.287 -5.205 0.004 0.002 0.007
C -1.311 1.178 -3.064 0.077 -0.068 -0.047
C -1.139 1.662 -1.773 4.437 -3.944 -2.456
C 0.073 -0.515 1.406 -0.020 -0.002 -0.013
C -0.572 -1.561 0.752 0.000 0.019 0.009
C 0.046 -2.802 0.640 -0.030 -0.016 -0.014
C 1.311 -3.005 1.177 0.026 -0.040 -0.007
C 1.957 -1.962 1.832 0.030 0.016 0.021
C 1.342 -0.721 1.947 0.019 0.008 0.014
H -0.662 2.403 2.824 -0.005 0.006 -0.006
H -0.662 0.919 3.505 0.005 0.004 -0.005
H -0.298 2.792 0.498 -0.004 0.007 0.014
H 1.185 1.854 0.669 0.002 0.004 -0.006
H 1.778 0.139 -0.991 -0.008 0.003 -0.010
H 1.489 -0.721 -3.294 0.012 -0.012 -0.004
H -2.172 1.460 -3.652 0.014 -0.005 0.015
H -1.794 2.246 -1.404 -4.589 4.089 2.577
H -1.555 -1.410 0.327 0.007 -0.002 0.001
H -0.463 -3.608 0.131 0.003 0.009 0.001
H 1.790 -3.970 1.089 -0.012 0.021 0.003
H 2.940 -2.113 2.256 -0.021 0.000 -0.008
H 1.837 0.092 2.460 -0.003 -0.012 -0.005

CC(=O)N/C=C/N(C)CC(C)C

30
positions, forces
C -3.468 2.204 -3.083 -1.639 1.841 2.440
C -2.823 2.097 -1.724 -0.077 0.077 0.058
O -3.357 2.528 -0.717 0.025 -0.014 0.016
N -1.597 1.505 -1.705 -0.015 0.000 -0.010
C -0.852 1.362 -0.521 0.002 -0.005 -0.010
C 0.334 0.736 -0.498 0.006 0.001 0.016
N 1.184 0.651 0.591 -0.011 0.013 -0.037
C 0.704 1.194 1.836 0.014 0.013 0.039
C 2.049 -0.510 0.689 0.025 0.004 0.001
C 1.454 -1.748 1.365 0.008 -0.007 -0.002
C 0.223 -2.263 0.633 -0.006 0.009 -0.005
C 2.524 -2.828 1.457 0.008 -0.019 0.023
H -2.993 1.673 -3.788 1.766 -1.968 -2.592
H -4.497 1.866 -3.005 -0.032 0.040 0.045
H -3.482 3.252 -3.379 -0.041 0.035 0.056
H -1.208 1.178 -2.571 0.013 -0.008 -0.006
H -1.325 1.810 0.336 -0.004 0.008 0.007
H 0.727 0.280 -1.400 0.002 -0.009 -0.012
H 0.443 2.244 1.701 0.002 -0.003 -0.007
H -0.184 0.672 2.217 -0.005 -0.008 0.001
H 1.494 1.126 2.582 -0.013 -0.002 -0.011
H 2.366 -0.775 -0.324 -0.004 0.001 0.007
H 2.947 -0.210 1.238 -0.011 -0.007 -0.004
H 1.163 -1.467 2.382 -0.004 -0.003 0.000
H -0.566 -1.515 0.588 -0.004 0.004 0.002
H 0.479 -2.541 -0.393 0.002 0.003 0.002
H -0.174 -3.149 1.128 -0.004 -0.010 0.002
H 3.405 -2.476 1.995 -0.006 0.001 -0.001
H 2.145 -3.711 1.971 0.005 0.014 -0.010
H 2.842 -3.136 0.459 -0.001 0.001 -0.004

CC[C@H](S)CN

17
positions, forces
C 0.258 -1.785 1.544 -0.007 0.042 0.000
C 0.267 -1.171 0.153 -0.011 0.005 -0.004
C 0.002 0.331 0.126 -0.006 -0.009 0.015
S -1.657 0.763 0.743 -0.003 -0.006 -0.004
C 0.246 0.912 -1.269 -0.079 0.011 -0.148
N 0.132 2.353 -1.408 -5.505 -3.621 -4.053
H 1.008 -1.311 2.179 -0.007 -0.009 -0.001
H 0.481 -2.849 1.498 0.006 -0.020 0.003
H -0.712 -1.658 2.021 0.008 0.000 -0.005
H -0.469 -1.668 -0.484 0.000 0.006 0.005
H 1.242 -1.340 -0.312 0.007 -0.004 -0.001
H 0.668 0.829 0.836 0.009 0.003 0.016
H -2.332 0.065 -0.181 0.006 0.001 0.002
H -0.452 0.442 -1.965 0.017 -0.031 0.011
H 1.249 0.618 -1.586 -0.005 0.015 0.005
H 0.750 2.759 -0.913 5.648 3.673 4.282
H -0.766 2.655 -1.052 -0.079 -0.053 -0.125

COc1ccc([C@H](N)COC(C)=O)cc1

30
positions, forces
C 0.567 -4.792 -2.467 0.004 -0.015 0.009
O 0.001 -3.557 -2.859 -0.003 0.003 -0.001
C -0.135 -2.610 -1.894 -0.001 -0.002 -0.022
C -0.711 -1.405 -2.305 0.013 -0.008 -0.005
C -0.894 -0.377 -1.398 -0.010 0.005 -0.004
C -0.510 -0.525 -0.061 0.009 -0.021 0.013
C -0.673 0.610 0.919 -0.006 0.006 0.007
N -1.971 1.257 0.745 0.024 0.020 0.011
C 0.409 1.643 0.675 0.006 -0.026 0.009
O 0.244 2.670 1.669 -0.031 0.044 0.057
C 1.092 3.710 1.558 0.193 0.132 -0.091
C 0.833 4.732 2.624 2.251 2.755 -0.353
O 1.939 3.783 0.708 0.011 -0.038 -0.039
C 0.057 -1.728 0.333 -0.003 0.020 0.025
C 0.250 -2.775 -0.569 -0.005 -0.014 0.004
H 1.579 -4.659 -2.081 -0.002 0.002 -0.002
H -0.048 -5.284 -1.711 0.011 0.003 -0.005
H 0.600 -5.405 -3.362 -0.006 0.008 0.003
H -1.006 -1.300 -3.339 -0.004 0.000 -0.002
H -1.353 0.548 -1.715 -0.003 0.008 -0.003
H -0.526 0.209 1.930 0.001 0.008 -0.011
H -2.715 0.597 0.927 -0.010 -0.015 0.000
H -2.062 2.012 1.413 -0.005 -0.002 -0.004
H 1.402 1.205 0.769 -0.013 0.009 -0.001
H 0.305 2.081 -0.316 0.001 0.006 -0.013
H 1.656 5.727 2.476 -2.614 -3.166 0.466
H 0.964 4.280 3.605 0.115 0.127 -0.013
H -0.195 5.083 2.556 0.076 0.148 -0.025
H 0.354 -1.864 1.366 -0.002 0.000 -0.011
H 0.687 -3.699 -0.223 0.006 0.003 -0.001